Heats of reaction, calculated (gas phase, 298.15 K, machine-learned potential, ±0.03 eV)

| reaction | heat of reaction (eV) | ΔG (eV) | log10 K |
| --- | --- | --- | --- |
| OCc1ccc(F)o1 + O[N+](=O)[O-] → O=[N+]([O-])c1cc(CO)oc1F + O | -1.035 | -0.984 | 16.6 |
| CCC(=O)NCC(C)(C)C + ClCl → CC(C)(C)CNC(=O)CCCl + Cl | -1.274 | -1.221 | 20.6 |